Reaction enthalpies from bond strengths (computed, gas phase, 298.15 K, bond dissociation enthalpies in kJ/mol, ±2 kJ/mol):

CC1CCCC1C1CC1 + hydrogen peroxide (OO) -> water (O) + OCC1CCCC1C1CC1
Broken: H-C in CC1CCCC1C1CC1 424.1, O-O in hydrogen peroxide (OO) 209.5
Formed: H-O in water (O) 496.4, C-O in OCC1CCCC1C1CC1 393.5
ΔH = 633.6 - 889.9 = -256.3 kJ/mol